Reaction energies (computed, gas phase, 298.15 K, ±0.04 eV):

reaction	reaction enthalpy (eV)
ON=C(OC12CCOC1CNC2)c1ccccc1 + ClCl -> ON=C(OC12CCOC1CNC2)c1cccc(Cl)c1 + Cl	-1.195
ON=C(OC12CCOC1CNC2)c1ccccc1 + O[N+](=O)[O-] -> O=[N+]([O-])c1ccc(C(=NO)OC23CCOC2CNC3)cc1 + O	-1.299
ON=C(OC12CCOC1CNC2)c1ccccc1 + C -> Cc1ccccc1 + ON=COC12CCOC1CNC2	0.329
ON=C(OC12CCOC1CNC2)c1ccccc1 + ClCl -> ON=C(OC12CCOC1C(Cl)NC2)c1ccccc1 + Cl	-1.518
NCc1ccnc(CO)c1 + ClCl -> NCc1cc(CO)ncc1Cl + Cl	-1.249
NCc1ccnc(CO)c1 + ClCl -> NCc1ccnc(C(O)Cl)c1 + Cl	-1.464
NCc1ccnc(CO)c1 + O[N+](=O)[O-] -> NCc1cc(CO)nc([N+](=O)[O-])c1 + O	-1.251
O=C(OCc1ccccc1)C(O)c1ccccc1 -> O=C(OCc1ccccc1)C(=O)c1ccccc1 + [H][H]	0.895
O=C(OCc1ccccc1)C(O)c1ccccc1 + ClCl -> O=C(OCc1ccccc1)C(O)c1cccc(Cl)c1 + Cl	-1.297
O=C(OCc1ccccc1)C(O)c1ccccc1 + O -> O=C(O)C(O)c1ccccc1 + OCc1ccccc1	0.265
O=C(OCc1ccccc1)C(O)c1ccccc1 + C -> Cc1ccccc1 + O=C(CO)OCc1ccccc1	0.245